**Geometry and vibrations of C#CC/C=N\CC#C, C7H7N (calculated, isolated molecules, Å, at the energy minimum)**

Harmonic vibrations (cm^-1): 32, 66, 142, 166, 254, 315, 318, 390, 500, 509, 644, 646, 651, 664, 666, 782, 927, 978, 991, 1002, 1018, 1077, 1232, 1251, 1310, 1358, 1406, 1449, 1502, 1709, 2175, 2183, 3025, 3046, 3087, 3106, 3127, 3462, 3464
Zero-point energy: 302.8 kJ/mol
Entropy at 298.15 K (vibrations below 60 cm^-1 counted as 60): 384.9 J/(mol K)
Rotational constants (GHz): 4.411, 1.089, 0.928

15
C#CC/C=N\CC#C C7H7N
C 1.206 3.023 1.476
C 0.690 2.052 0.984
C 0.107 0.848 0.401
C 1.067 -0.321 0.456
N 1.073 -1.353 -0.283
C 0.064 -1.454 -1.343
C -1.298 -1.594 -0.826
C -2.411 -1.705 -0.378
H 1.652 3.884 1.908
H -0.801 0.574 0.943
H -0.202 1.043 -0.627
H 1.828 -0.272 1.230
H 0.111 -0.584 -2.005
H 0.306 -2.328 -1.944
H -3.393 -1.813 0.009